Acidities, calculated (isolated molecules, 298.15 K, ±0.02 eV):

CS(=O)(=O)c1cc(Br)on1

ion formed: atom; deprotonation enthalpy (eV)
[CH2-]S(=O)(=O)c1cc(Br)on1: C; 15.314

CS(=O)(=O)c1cc(C(F)(F)F)no1

[CH2-]S(=O)(=O)c1cc(C(F)(F)F)no1: C; 14.979